Conformers, computed (isolated molecules, atoms numbered as in the SMILES, hydrogens last, ±0.1 kcal/mol)

**NS(=O)(=O)c1cnn(C(=O)[C@@](F)(Cl)NC(=O)CBr)n1**

conformer: shape | relative energy (kcal/mol)
- 1: H20-N1-S2-O3 177°; N1-S2-C5-C6 116°; N7-N8-C9-O10 -1°; N8-C9-C11-F12 176°; C9-C11-N14-C15 32° | 0.00
- 2: H20-N1-S2-O3 -179°; N1-S2-C5-C6 -173°; N7-N8-C9-O10 180°; N8-C9-C11-F12 177°; C9-C11-N14-C15 31° | 0.16
- 3: H20-N1-S2-O3 3°; N1-S2-C5-C6 -127°; N7-N8-C9-O10 179°; N8-C9-C11-F12 177°; C9-C11-N14-C15 31° | 1.54
- 4: H20-N1-S2-O3 47°; N1-S2-C5-C6 -179°; N7-N8-C9-O10 163°; N8-C9-C11-F12 -36°; C9-C11-N14-C15 56° | 2.57
- 5: H20-N1-S2-O3 -45°; N1-S2-C5-C6 -165°; N7-N8-C9-O10 177°; N8-C9-C11-F12 -48°; C9-C11-N14-C15 -178° | 3.09

**NS(=O)(=O)c1cnnc(Cl)n1**

- 1: H12-N1-S2-O3 180°; N1-S2-C5-C6 175° | 0.00
- 2: H12-N1-S2-O3 131°; N1-S2-C5-C6 128° | 0.46

14
NS(=O)(=O)c1cnnc(Cl)n1 conformer 1, 0.00 kcal/mol
N -1.069 2.137 -0.634
S -0.458 0.866 -1.414
O 0.709 1.296 -2.103
O -1.528 0.197 -2.068
C 0.123 -0.270 -0.159
C 0.616 -1.524 -0.534
N 1.062 -2.371 0.381
N 1.031 -2.008 1.666
C 0.551 -0.809 1.954
Cl 0.527 -0.387 3.611
N 0.083 0.107 1.100
H -1.912 1.939 -0.115
H -0.387 2.674 -0.120
H 0.651 -1.847 -1.563

14
NS(=O)(=O)c1cnnc(Cl)n1 conformer 2, 0.46 kcal/mol
N 2.028 0.379 1.125
S 0.469 0.706 1.406
O 0.262 2.109 1.317
O 0.049 -0.070 2.524
C -0.348 -0.008 -0.013
C -1.414 -0.886 0.146
N -2.040 -1.380 -0.920
N -1.629 -1.022 -2.130
C -0.602 -0.177 -2.209
Cl -0.112 0.246 -3.792
N 0.076 0.366 -1.204
H 2.448 -0.232 1.807
H 2.579 1.168 0.828
H -1.766 -1.199 1.117

**NS(=O)(=O)c1cnnc(OC(F)(F)F)c1**

- 1: H16-N1-S2-O3 -128°; N1-S2-C5-C6 -76°; N8-C9-O10-C11 -2°; C9-O10-C11-F12 63° | 0.00
- 2: H16-N1-S2-O3 120°; N1-S2-C5-C6 -144°; N8-C9-O10-C11 0°; C9-O10-C11-F12 -180° | 1.02
- 3: H16-N1-S2-O3 -136°; N1-S2-C5-C6 84°; N8-C9-O10-C11 -171°; C9-O10-C11-F12 55° | 1.69

19
NS(=O)(=O)c1cnnc(OC(F)(F)F)c1 conformer 1, 0.00 kcal/mol
N -1.184 1.293 2.903
S 0.329 1.329 2.292
O 0.548 2.605 1.699
O 1.195 0.768 3.273
C 0.241 0.166 0.962
C 0.238 -1.214 1.215
N 0.180 -2.115 0.251
N 0.127 -1.710 -1.027
C 0.145 -0.428 -1.291
O 0.103 -0.000 -2.589
C 0.073 -0.909 -3.613
F -1.009 -1.665 -3.583
F 0.057 -0.196 -4.725
F 1.142 -1.684 -3.627
C 0.203 0.594 -0.335
H -1.203 0.994 3.866
H -1.704 2.137 2.718
H 0.295 -1.601 2.222
H 0.226 1.638 -0.611

19
NS(=O)(=O)c1cnnc(OC(F)(F)F)c1 conformer 2, 1.02 kcal/mol
N -0.085 3.059 0.833
S -0.749 1.909 1.786
O -2.139 2.168 1.957
O 0.133 1.731 2.889
C -0.640 0.456 0.781
C -1.672 -0.490 0.832
N -1.633 -1.627 0.155
N -0.574 -1.897 -0.616
C 0.407 -1.028 -0.683
O 1.492 -1.289 -1.474
C 1.561 -2.456 -2.187
F 2.714 -2.416 -2.831
F 0.587 -2.558 -3.074
F 1.550 -3.522 -1.409
C 0.451 0.191 -0.004
H 0.644 3.559 1.320
H -0.777 3.662 0.413
H -2.557 -0.319 1.426
H 1.286 0.867 -0.113

19
NS(=O)(=O)c1cnnc(OC(F)(F)F)c1 conformer 3, 1.69 kcal/mol
N 1.361 -2.301 -1.460
S 0.844 -0.858 -2.019
O 1.874 -0.321 -2.841
O -0.504 -1.008 -2.455
C 0.792 0.135 -0.555
C 1.942 0.765 -0.079
N 1.935 1.521 1.011
N 0.800 1.689 1.685
C -0.307 1.118 1.253
O -1.371 1.432 2.064
C -2.555 0.796 1.902
F -2.428 -0.528 1.980
F -3.352 1.203 2.863
F -3.123 1.074 0.730
C -0.394 0.317 0.113
H 0.652 -3.017 -1.511
H 2.254 -2.569 -1.844
H 2.889 0.676 -0.591
H -1.310 -0.124 -0.247

**NS(=O)(=O)c1cnnc(SCO[C@@H]2CC[C@@H]3CCSC[C@H]3C2)n1**

- 1: H24-N1-S2-O3 -4°; N1-S2-C5-C6 119°; N8-C9-S10-C11 -178°; C9-S10-C11-O12 171°; S10-C11-O12-C13 -81°; O12 on C13 axial; C17 on C16 equatorial; C20 on C21 equatorial; C15 on C16 equatorial; C22 on C21 equatorial | 0.00
- 2: H24-N1-S2-O3 -135°; N1-S2-C5-C6 7°; N8-C9-S10-C11 180°; C9-S10-C11-O12 178°; S10-C11-O12-C13 -102°; O12 on C13 axial; C17 on C16 equatorial; C20 on C21 equatorial; C15 on C16 equatorial; C22 on C21 equatorial | 1.45
- 3: H24-N1-S2-O3 -134°; N1-S2-C5-C6 4°; N8-C9-S10-C11 -177°; C9-S10-C11-O12 176°; S10-C11-O12-C13 103°; O12 on C13 axial; C17 on C16 equatorial; C20 on C21 equatorial; C15 on C16 equatorial; C22 on C21 equatorial | 1.65
- 4: H24-N1-S2-O3 -3°; N1-S2-C5-C6 -1°; N8-C9-S10-C11 1°; C9-S10-C11-O12 178°; S10-C11-O12-C13 101°; O12 on C13 axial; C17 on C16 equatorial; C20 on C21 equatorial; C15 on C16 equatorial; C22 on C21 equatorial | 1.83
- 5: H24-N1-S2-O3 -2°; N1-S2-C5-C6 114°; N8-C9-S10-C11 170°; C9-S10-C11-O12 -104°; S10-C11-O12-C13 70° | 2.42